## Proton affinities, computed (gas phase, 298.15 K, from a machine-learned potential, ±0.5 kcal/mol)

### C#CCC(O)C#N

ion formed,atom,proton affinity (kcal/mol)
C#CCC(O)C#[NH+],N,186.5
C#CCC([OH2+])C#N,O,173.4

### C#CCCC(O)(C#N)C1CC1

ion formed,atom,proton affinity (kcal/mol)
C#CCCC(O)(C#[NH+])C1CC1,N,193.7
C#CCCC([OH2+])(C#N)C1CC1,O,191.5

### C=C(C)C(O)(C#N)CCO

ion formed,atom,proton affinity (kcal/mol)
C=C(C)C(O)(C#N)CC[OH2+],O,197.2
C=C(C)C(O)(C#[NH+])CCO,N,194.0

### C=C(C)C(O)(C#N)CCc1ccccc1

ion formed,atom,proton affinity (kcal/mol)
C=C(C)C(O)(C#[NH+])CCc1ccccc1,N,198.7
C=C(C)C([OH2+])(C#N)CCc1ccccc1,O,193.3